# Reaction energies, computed (isolated molecules, 298.15 K, from a machine-learned potential, ±2 kJ/mol)

reaction: type; ΔH (kJ/mol); Gibbs energy of reaction (kJ/mol)
CCC(C)(N)B(O)O = NC1(B(O)O)CCC1 + hydrogen ([H][H]): reverse of the opening of the four-membered ring with hydrogen; 144.7; 113.0
CCCC(N)B(O)O = NC1(B(O)O)CCC1 + hydrogen ([H][H]): reverse of the opening of the four-membered ring with hydrogen; 141.3; 111.7
NC1(B(O)O)CCC1Cl + hydrogen chloride (Cl) = NC1(B(O)O)CCC1 + chlorine (ClCl): reverse of the chlorination of a saturated carbon; 124.3; 124.5
NC1(B(O)O)CC(Cl)C1 + hydrogen chloride (Cl) = NC1(B(O)O)CCC1 + chlorine (ClCl): reverse of the chlorination of a saturated carbon; 131.5; 129.8
CC1(N)CCCO1 + FCF = NC1(C(F)F)CCCO1 + methane (C): reverse of the exchange of groups with methane; -27.2; -18.9
NC1(C(F)F)CC(Cl)CO1 + hydrogen chloride (Cl) = NC1(C(F)F)CCCO1 + chlorine (ClCl): reverse of the chlorination of a saturated carbon; 128.7; 124.4
NC1(C(F)(F)Cl)CCCO1 + hydrogen chloride (Cl) = NC1(C(F)F)CCCO1 + chlorine (ClCl): reverse of the chlorination of a saturated carbon; 125.1; 120.3
CC(C)(N)C=NO = NC1(C=NO)CC1 + hydrogen ([H][H]): reverse of the opening of the three-membered ring with hydrogen; 153.3; 120.1
NC1(CNO)CC1 = NC1(C=NO)CC1 + hydrogen ([H][H]): reverse of the hydrogenation of the C=N bond; 55.3; 18.5
CCC(N)C=NO = NC1(C=NO)CC1 + hydrogen ([H][H]): reverse of the opening of the three-membered ring with hydrogen; 138.4; 107.3
NC1(C=NO)CC1Cl + hydrogen chloride (Cl) = NC1(C=NO)CC1 + chlorine (ClCl): reverse of the chlorination of a saturated carbon; 112.8; 110.9
C=NO + CC1(N)CC1 = NC1(C=NO)CC1 + methane (C): reverse of the exchange of groups with methane; -33.5; -26.5
CCC1(N)CCC1 + methanol (CO) = NC1(CCO)CCC1 + methane (C): reverse of the exchange of groups with methane; -32.3; -21.6
CCCC(N)CCO = NC1(CCO)CCC1 + hydrogen ([H][H]): reverse of the opening of the four-membered ring with hydrogen; 125.5; 97.8
NC1(CCO)CC(Cl)C1 + hydrogen chloride (Cl) = NC1(CCO)CCC1 + chlorine (ClCl): reverse of the chlorination of a saturated carbon; 134.8; 132.4
CCC(C)(N)CCO = NC1(CCO)CCC1 + hydrogen ([H][H]): reverse of the opening of the four-membered ring with hydrogen; 142.8; 111.3
NC1(C(Cl)CO)CCC1 + hydrogen chloride (Cl) = NC1(CCO)CCC1 + chlorine (ClCl): reverse of the chlorination of a saturated carbon; 132.8; 128.7
CC1(N)CCC1 + ethanol (CCO) = NC1(CCO)CCC1 + methane (C): reverse of the exchange of groups with methane; -17.8; -6.7
C=CC1(N)CCC1 + water (O) = NC1(CCO)CCC1: reverse of the loss of water; -45.7; 2.7
NC1(CC=O)CCC1 + hydrogen ([H][H]) = NC1(CCO)CCC1: reverse of the loss of hydrogen from the alcohol; -73.3; -36.0